**Heats of reaction, computed (gas phase, 298.15 K, machine-learned potential, ±0.02 eV)**

| reaction | reaction enthalpy (eV) | Gibbs energy of reaction (eV) |
| --- | --- | --- |
| O=C(Br)CBr + ClCl -> O=C(Br)C(Cl)Br + Cl | -0.981 | -0.948 |
| O=C(Br)CBr + C -> CCBr + O=CBr | 0.206 | 0.129 |
| O=C(Br)CBr + C -> CBr + CC(=O)Br | -0.107 | -0.168 |
| O=C(Br)CBr + Cl -> O=C(Br)CCl + Br | 0.055 | 0.054 |
| O=C(Br)CC(F)(F)F + Cl -> O=C(Cl)CC(F)(F)F + Br | 0.036 | 0.035 |
| O=C(Br)CC(F)(F)F + C -> CCC(=O)Br + FC(F)F | 0.111 | 0.027 |
| O=C(Br)CC(F)(F)F + ClCl -> O=C(Br)C(Cl)C(F)(F)F + Cl | -0.826 | -0.791 |
| O=C(Br)CC(F)(F)F + C -> CCC(F)(F)F + O=CBr | 0.175 | 0.088 |
| O=C(Br)CCCO + Cl -> O=C(Cl)CCCO + Br | 0.043 | 0.041 |
| O=C(Br)CCCO + ClCl -> O=C(Br)CCC(O)Cl + Cl | -1.472 | -1.422 |
| O=C(Br)CCCO + C -> CCCC(=O)Br + CO | 0.267 | 0.169 |
| O=C(Br)CCCO + ClCl -> O=C(Br)C(Cl)CCO + Cl | -1.084 | -1.055 |
| O=C(Br)CCF + C -> CC(=O)Br + CCF | 0.008 | -0.073 |
| O=C(Br)CCF + ClCl -> O=C(Br)CC(F)Cl + Cl | -1.288 | -1.251 |
| O=C(Br)CCF + Cl -> O=C(Cl)CCF + Br | 0.036 | 0.038 |
| O=C(Br)CCF + C -> CCCF + O=CBr | 0.401 | 0.332 |
| O=C(Br)CCO + ClCl -> O=C(Br)CC(O)Cl + Cl | -1.374 | -1.331 |
| O=C(Br)CCO -> C=CC(=O)Br + O | 0.435 | -0.048 |
| O=C(Br)CCO + C -> CCC(=O)Br + CO | 0.256 | 0.150 |
| O=C(Br)CCO -> O=CCC(=O)Br + [H][H] | 0.949 | 0.534 |
| O=C(Br)CCc1ccccc1 + C -> CCCc1ccccc1 + O=CBr | 0.510 | 0.419 |
| O=C(Br)CCc1ccccc1 + ClCl -> O=C(Br)CCc1cccc(Cl)c1 + Cl | -1.269 | -1.235 |
| O=C(Br)CCc1ccccc1 + Cl -> O=C(Cl)CCc1ccccc1 + Br | 0.046 | 0.044 |
| O=C(Br)CCc1ccccc1 + O[N+](=O)[O-] -> O=C(Br)CCc1ccc([N+](=O)[O-])cc1 + O | -1.306 | -1.231 |
| O=C(Br)CF + Cl -> O=C(Cl)CF + Br | 0.045 | 0.046 |
| O=C(Br)CF + C -> CC(=O)Br + CF | 0.000 | -0.060 |
| O=C(Br)CF + ClCl -> O=C(Br)C(F)Cl + Cl | -1.085 | -1.060 |
| O=C(Br)CF + C -> CCF + O=CBr | 0.223 | 0.143 |
| O=C(Br)CO + C -> CC(=O)Br + CO | 0.175 | 0.106 |
| O=C(Br)CO + Cl -> O=C(Cl)CO + Br | 0.034 | 0.047 |
| O=C(Br)CO + ClCl -> O=C(Br)C(O)Cl + Cl | -1.234 | -1.179 |
| O=C(Br)CO + C -> CCO + O=CBr | 0.430 | 0.371 |